## Bond dissociation enthalpy by substituent (computed, gas phase, 298.15 K, from a machine-learned potential, ±2 kJ/mol)

substituent: molecule; product; bond dissociation enthalpy (kJ/mol)
- dihydroxyboryl: OB(O)C(c1ccccc1)c1ccncc1; OB(O)C(c1c[c]ccc1)c1ccncc1 + [H]; 470.7
- 2-oxopropyl: CC(=O)CC(c1ccccc1)c1ccncc1; CC(=O)CC(c1c[c]ccc1)c1ccncc1 + [H]; 470.9
- aminomethyl: NCC(c1ccccc1)c1ccncc1; NCC(c1c[c]ccc1)c1ccncc1 + [H]; 471.0
- H: c1ccc(Cc2ccncc2)cc1; [c]1cccc(Cc2ccncc2)c1 + [H]; 471.1
- propargyl: C#CCC(c1ccccc1)c1ccncc1; C#CCC(c1c[c]ccc1)c1ccncc1 + [H]; 471.4
- fluoromethyl: FCC(c1ccccc1)c1ccncc1; FCC(c1c[c]ccc1)c1ccncc1 + [H]; 471.8

- 2-thienyl: N=C(O)Cc1cccs1; N=C(O)[CH]c1cccs1 + [H]; 346.8
- hydroxy: N=C(O)CO; N=C(O)[CH]O + [H]; 355.5
- 4-cyanophenyl: N#Cc1ccc(CC(=N)O)cc1; N#Cc1ccc([CH]C(=N)O)cc1 + [H]; 357.0
- formyl: N=C(O)CC=O; N=C(O)[CH]C=O + [H]; 368.6
- mercapto: N=C(O)CS; N=C(O)[CH]S + [H]; 369.9
- cyano: N#CCC(=N)O; N#C[CH]C(=N)O + [H]; 374.4
- oxiranyl: N=C(O)CC1CO1; N=C(O)[CH]C1CO1 + [H]; 385.7
- 2-hydroxyethyl: N=C(O)CCCO; N=C(O)[CH]CCO + [H]; 387.4
- trifluoromethoxy: N=C(O)COC(F)(F)F; N=C(O)[CH]OC(F)(F)F + [H]; 387.5
- trimethylsilyl: C[Si](C)(C)CC(=N)O; C[Si](C)(C)[CH]C(=N)O + [H]; 392.6
- methoxymethyl: COCCC(=N)O; COC[CH]C(=N)O + [H]; 393.3
- H: CC(=N)O; [CH2]C(=N)O + [H]; 401.3

- 2-thienyl: C#CCC(O)CC(=O)Cc1cccs1; C#CC[C](O)CC(=O)Cc1cccs1 + [H]; 394.4
- methyl: C#CCC(O)CC(=O)CC; C#CC[C](O)CC(=O)CC + [H]; 394.6
- 2-oxopropyl: C#CCC(O)CC(=O)CCC(C)=O; C#CC[C](O)CC(=O)CCC(C)=O + [H]; 394.7
- H: C#CCC(O)CC(C)=O; C#CC[C](O)CC(C)=O + [H]; 395.0
- acetoxy: C#CCC(O)CC(=O)COC(C)=O; C#CC[C](O)CC(=O)COC(C)=O + [H]; 395.4
- ethynyl: C#CCC(=O)CC(O)CC#C; C#CC[C](O)CC(=O)CC#C + [H]; 395.4